## Effects of one substituent, calculated (gas phase, 298.15 K, from a machine-learned potential, ±0.5 kcal/mol)

### Bond dissociation enthalpy

substituent	molecule	product	bond dissociation enthalpy (kcal/mol)
dimethylamino	CN(C)c1cccc(CCc2ccccc2)c1	CN(C)c1[c]ccc(CCc2ccccc2)c1 + [H]	111.4
tert-butyl	CC(C)(C)c1cccc(CCc2ccccc2)c1	CC(C)(C)c1[c]ccc(CCc2ccccc2)c1 + [H]	111.5
isopropyl	CC(C)c1cccc(CCc2ccccc2)c1	CC(C)c1[c]ccc(CCc2ccccc2)c1 + [H]	112.4
ethyl	CCc1cccc(CCc2ccccc2)c1	CCc1[c]ccc(CCc2ccccc2)c1 + [H]	112.7
H	c1ccc(CCc2ccccc2)cc1	[c]1ccc(CCc2ccccc2)cc1 + [H]	112.8
vinyl	C=Cc1cccc(CCc2ccccc2)c1	C=Cc1[c]ccc(CCc2ccccc2)c1 + [H]	112.9
acetyl	CC(=O)c1cccc(CCc2ccccc2)c1	CC(=O)c1[c]ccc(CCc2ccccc2)c1 + [H]	112.9
hydroxymethyl	OCc1cccc(CCc2ccccc2)c1	OCc1[c]ccc(CCc2ccccc2)c1 + [H]	113.2
amino	Nc1cccc(CCc2ccccc2)c1	Nc1[c]ccc(CCc2ccccc2)c1 + [H]	113.4
hydroxy	Oc1cccc(CCc2ccccc2)c1	Oc1[c]ccc(CCc2ccccc2)c1 + [H]	113.9
methoxycarbonyl	COC(=O)c1cccc(CCc2ccccc2)c1	COC(=O)c1[c]ccc(CCc2ccccc2)c1 + [H]	113.9
ethynyl	C#Cc1cccc(CCc2ccccc2)c1	C#Cc1[c]ccc(CCc2ccccc2)c1 + [H]	114.1
bromo	Brc1cccc(CCc2ccccc2)c1	Brc1[c]ccc(CCc2ccccc2)c1 + [H]	114.2
trifluoromethyl	FC(F)(F)c1cccc(CCc2ccccc2)c1	FC(F)(F)c1[c]ccc(CCc2ccccc2)c1 + [H]	114.3
chloro	Clc1cccc(CCc2ccccc2)c1	Clc1[c]ccc(CCc2ccccc2)c1 + [H]	114.6
cyano	N#Cc1cccc(CCc2ccccc2)c1	N#Cc1[c]ccc(CCc2ccccc2)c1 + [H]	114.7
acetoxy	CC(=O)Oc1cccc(CCc2ccccc2)c1	CC(=O)Oc1[c]ccc(CCc2ccccc2)c1 + [H]	114.8
methylsulfonyl	CS(=O)(=O)c1cccc(CCc2ccccc2)c1	CS(=O)(=O)c1[c]ccc(CCc2ccccc2)c1 + [H]	115.0
fluoro	Fc1cccc(CCc2ccccc2)c1	Fc1[c]ccc(CCc2ccccc2)c1 + [H]	115.3
nitro	O=[N+]([O-])c1cccc(CCc2ccccc2)c1	O=[N+]([O-])c1[c]ccc(CCc2ccccc2)c1 + [H]	115.7

### Deprotonation enthalpy

substituent	molecule	product	deprotonation enthalpy (kcal/mol)
difluoromethyl	O=C(O)CNC(=O)NC(F)F	O=C(O)C[N-]C(=O)NC(F)F	330.4
trifluoromethoxy	O=C(O)CNC(=O)NOC(F)(F)F	O=C(O)C[N-]C(=O)NOC(F)(F)F	331.0
2-hydroxyethyl	O=C(O)CNC(=O)NCCO	O=C(O)C[N-]C(=O)NCCO	335.8
methoxymethyl	COCNC(=O)NCC(=O)O	COCNC(=O)[N-]CC(=O)O	338.1
2-oxopropyl	CC(=O)CNC(=O)NCC(=O)O	CC(=O)CNC(=O)[N-]CC(=O)O	339.7
H	NC(=O)NCC(=O)O	NC(=O)[N-]CC(=O)O	339.8
ethyl	CCNC(=O)NCC(=O)O	CCNC(=O)[N-]CC(=O)O	340.1
methyl	CNC(=O)NCC(=O)O	CNC(=O)[N-]CC(=O)O	340.7

substituent	molecule	product	deprotonation enthalpy (kcal/mol)
nitro	O=[N+]([O-])CNCCO	O=[N+]([O-])[CH-]NCCO	344.8
formyl	O=CCNCCO	O=C[CH-]NCCO	350.1
acetyl	CC(=O)CNCCO	CC(=O)[CH-]NCCO	350.6
carboxy	O=C(O)CNCCO	O=C(O)[CH-]NCCO	355.8
methoxycarbonyl	COC(=O)CNCCO	COC(=O)[CH-]NCCO	359.4
methylsulfonyl	CS(=O)(=O)CNCCO	CS(=O)(=O)[CH-]NCCO	361.0
carbamoyl	NC(=O)CNCCO	NC(=O)[CH-]NCCO	361.6
cyano	N#CCNCCO	N#C[CH-]NCCO	367.1